Heats of reaction, computed (gas phase, 298.15 K, ±2 kJ/mol):

reaction: type | ΔH (kJ/mol) | ΔG (kJ/mol)
- C=CN(C)CC(=O)O + Br = CC(Br)N(C)CC(=O)O: addition of hydrogen bromide to the C=C bond | -81 | -36
- C=CN(C)CC(=O)O + C = C=CN(C)CC + O=CO: exchange of groups with methane | 32 | 25
- C=CN(C)CC(=O)O + Cl = CN(CCCl)CC(=O)O: addition of hydrogen chloride to the C=C bond | -35 | 10
- C=CN(C)CC(=O)O + C=CC=C = CN(CC(=O)O)C1CC=CCC1: Diels-Alder reaction with 1,3-butadiene | -146 | -81
- CBC(N)=O + O = CBC(=O)O + N: hydrolysis of the C(=O)-N bond | 2 | 3
- CBC(N)=O + ClCl = NC(=O)BCCl + Cl: chlorination of a saturated carbon | -112 | -108
- CCCCC(Br)SC + Cl = CCCCC(Cl)SC + Br: exchange of bromine for chlorine | 9 | 9
- CCCCC(Br)SC + C = CC + CCCC(Br)SC: exchange of groups with methane | 11 | 8
- CCCCC(Br)SC + OO = CCCCC(Br)S(C)=O + O: oxidation of the sulfur atom with hydrogen peroxide | -215 | -209
- CCCCC(Br)SC + ClCl = CCCCC(Cl)(Br)SC + Cl: chlorination of a saturated carbon | -108 | -104
- CB(C)CC(C)(C)C + ClCl = CB(CCl)CC(C)(C)C + Cl: chlorination of a saturated carbon | -115 | -111
- CB(C)CC(C)(C)C + ClCl = CB(C)C(Cl)C(C)(C)C + Cl: chlorination of a saturated carbon | -128 | -126
- CB(C)CC(C)(C)C + C = CC(C)C + CCB(C)C: exchange of groups with methane | 14 | 1